Computed electron affinities of radicals (isolated molecules, 298.15 K, ±0.5 kcal/mol):

{"radical": "[O]C(=O)CC#CCF", "anion": "O=C([O-])CC#CCF", "electron_affinity_kcal_per_mol": 87.1}
{"radical": "O=C(O)[CH]C#CCF", "anion": "O=C(O)[CH-]C#CCF", "electron_affinity_kcal_per_mol": 57.0}